# Geometry of OCCNCc1nc(O)ncc1OC(F)(F)F, C8H10F3N3O3 (computed, gas phase, Å, at the energy minimum)

Rotational constants (GHz): 0.482, 0.366, 0.232

27
OCCNCc1nc(O)ncc1OC(F)(F)F
F -1.549 -2.948 2.547
N 1.516 0.517 -1.221
H 3.529 1.344 -0.702
C -1.293 -0.803 0.809
H 1.336 2.532 -1.670
H 1.338 -1.473 -0.648
O -0.682 -0.956 2.053
H 0.187 2.006 -0.432
C 0.971 -0.494 -0.337
C 2.206 2.318 0.263
H 1.332 -0.330 0.676
F 0.180 -2.198 3.590
C 1.214 1.887 -0.801
O -3.112 -0.204 -2.655
H 2.057 3.368 0.507
H -2.424 -0.060 -3.313
H -3.289 -0.975 1.583
H 2.054 1.741 1.183
C -2.493 -0.394 -1.487
C -2.675 -0.809 0.707
O 3.529 2.169 -0.204
N -1.164 -0.344 -1.491
F 0.346 -2.867 1.548
N -3.296 -0.607 -0.449
C -0.433 -2.232 2.426
H 1.155 0.361 -2.152
C -0.541 -0.550 -0.328